**Conformers (calculated, gas phase, atoms numbered as in the SMILES, hydrogens last, ±0.4 kJ/mol)**

O=Cc1cccc(CCCc2ccccc2)c1

| conformer | shape | relative energy (kJ/mol) |
| --- | --- | --- |
| 1 | O1-C2-C3-C4 -177°; C6-C7-C8-C9 67°; C7-C8-C9-C10 62°; C8-C9-C10-C11 61°; C9-C10-C11-C12 64° | 0.0 |
| 2 | O1-C2-C3-C4 -1°; C6-C7-C8-C9 -67°; C7-C8-C9-C10 -59°; C8-C9-C10-C11 -58°; C9-C10-C11-C12 -57° | 0.9 |
| 3 | O1-C2-C3-C4 -179°; C6-C7-C8-C9 118°; C7-C8-C9-C10 -61°; C8-C9-C10-C11 -60°; C9-C10-C11-C12 117° | 0.9 |
| 4 | O1-C2-C3-C4 -1°; C6-C7-C8-C9 117°; C7-C8-C9-C10 -60°; C8-C9-C10-C11 -59°; C9-C10-C11-C12 117° | 1.4 |

O=Cc1cccc(CCF)c1

| conformer | shape | relative energy (kJ/mol) |
| --- | --- | --- |
| 1 | O1-C2-C3-C4 179°; C6-C7-C8-C9 82°; C7-C8-C9-F10 -65° | 0.0 |
| 2 | O1-C2-C3-C4 178°; C6-C7-C8-C9 86°; C7-C8-C9-F10 64° | 2.5 |

O=Cc1cccc(CCS)c1

| conformer | shape | relative energy (kJ/mol) |
| --- | --- | --- |
| 1 | O1-C2-C3-C4 -179°; C6-C7-C8-C9 103°; C7-C8-C9-S10 -66°; C8-C9-S10-H20 64° | 0.0 |
| 2 | O1-C2-C3-C4 1°; C6-C7-C8-C9 75°; C7-C8-C9-S10 66°; C8-C9-S10-H20 -64° | 0.8 |
| 3 | O1-C2-C3-C4 -179°; C6-C7-C8-C9 90°; C7-C8-C9-S10 -178°; C8-C9-S10-H20 -64° | 2.6 |
| 4 | O1-C2-C3-C4 -179°; C6-C7-C8-C9 89°; C7-C8-C9-S10 179°; C8-C9-S10-H20 64° | 3.1 |
| 5 | O1-C2-C3-C4 -179°; C6-C7-C8-C9 99°; C7-C8-C9-S10 -65°; C8-C9-S10-H20 -68° | 4.1 |

O=[N+]([O-])CCc1cccc(-c2ccccc2)c1

| conformer | shape | relative energy (kJ/mol) |
| --- | --- | --- |
| 1 | O1-N2-C4-C5 55°; N2-C4-C5-C6 61°; C4-C5-C6-C7 86°; C9-C10-C11-C12 39° | 0.0 |
| 2 | O1-N2-C4-C5 53°; N2-C4-C5-C6 62°; C4-C5-C6-C7 -96°; C9-C10-C11-C12 -141° | 1.7 |
| 3 | O1-N2-C4-C5 97°; N2-C4-C5-C6 179°; C4-C5-C6-C7 95°; C9-C10-C11-C12 143° | 3.0 |
| 4 | O1-N2-C4-C5 -99°; N2-C4-C5-C6 179°; C4-C5-C6-C7 87°; C9-C10-C11-C12 38° | 3.1 |

O=[N+]([O-])CCc1cccc(C(F)(F)F)c1

| conformer | shape | relative energy (kJ/mol) |
| --- | --- | --- |
| 1 | O1-N2-C4-C5 127°; N2-C4-C5-C6 -62°; C4-C5-C6-C7 93°; C9-C10-C11-F12 -29° | 0.0 |
| 2 | O1-N2-C4-C5 -134°; N2-C4-C5-C6 63°; C4-C5-C6-C7 81°; C9-C10-C11-F12 146° | 1.8 |
| 3 | O1-N2-C4-C5 -89°; N2-C4-C5-C6 -180°; C4-C5-C6-C7 89°; C9-C10-C11-F12 93° | 3.1 |
| 4 | O1-N2-C4-C5 104°; N2-C4-C5-C6 179°; C4-C5-C6-C7 92°; C9-C10-C11-F12 131° | 3.3 |

O=[N+]([O-])CCc1cccc(CO)c1

| conformer | shape | relative energy (kJ/mol) |
| --- | --- | --- |
| 1 | O1-N2-C4-C5 -128°; N2-C4-C5-C6 62°; C4-C5-C6-C7 -98°; C9-C10-C11-O12 132°; C10-C11-O12-H23 -57° | 0.0 |
| 2 | O1-N2-C4-C5 -121°; N2-C4-C5-C6 62°; C4-C5-C6-C7 88°; C9-C10-C11-O12 -70°; C10-C11-O12-H23 -55° | 0.0 |
| 3 | O1-N2-C4-C5 85°; N2-C4-C5-C6 180°; C4-C5-C6-C7 92°; C9-C10-C11-O12 -133°; C10-C11-O12-H23 60° | 2.9 |
| 4 | O1-N2-C4-C5 55°; N2-C4-C5-C6 62°; C4-C5-C6-C7 85°; C9-C10-C11-O12 14°; C10-C11-O12-H23 -174° | 3.4 |
| 5 | O1-N2-C4-C5 -83°; N2-C4-C5-C6 180°; C4-C5-C6-C7 -90°; C9-C10-C11-O12 174°; C10-C11-O12-H23 177° | 4.8 |